# Computed proton affinities (isolated molecules, 298.15 K, ±2 kJ/mol)

## CC(=O)C(C)CS(C)(=O)=O

ion formed: atom | proton affinity (kJ/mol)
CC(=[OH+])C(C)CS(C)(=O)=O: O | 870.9
CC(=O)C(C)CS(C)(=O)=[OH+]: O | 869.9

## CC(=O)C(C)C[N+](=O)[O-]

CC(=[OH+])C(C)C[N+](=O)[O-]: O | 836.2

## CC(=O)CC(C)C(C)(C)C

CC(=[OH+])CC(C)C(C)(C)C: O | 845.2

## CC(=O)CC(C)C(C)=O

CC(=O)CC(C)C(C)=[OH+]: O | 897.8
CC(=O)C(C)CC(C)=[OH+]: O | 894.2

## CC(=O)CC(C)C(F)(F)F

CC(=[OH+])CC(C)C(F)(F)F: O | 811.2

## CC(=O)CC(C)C1CC1

CC(=[OH+])CC(C)C1CC1: O | 852.8

## CC(=O)CC(C)N(C)C

CC(=O)CC(C)[NH+](C)C: N | 999.3

## CC(=O)CC(C)NC(C)=O

CC(=O)CC(C)NC(C)=[OH+]: O | 927.3

## CC(=O)CC(C)OP(=O)(O)O

CC(=O)CC(C)OP(O)(O)=[OH+]: O | 909.4

## CC(=O)CC(C)P(=O)(O)O

CC(=O)CC(C)P(O)(O)=[OH+]: O | 909.3

## CC(=O)CC(C)S(C)(=O)=O

CC(=[OH+])CC(C)S(C)(=O)=O: O | 855.1

## CC(=O)CC(C)[N+](=O)[O-]

CC(=[OH+])CC(C)[N+](=O)[O-]: O | 836.8